Binding of pairs of molecules (calculated, isolated molecules, best geometry found, against the relaxed molecules far apart, machine-learned potential, ±0.1 kcal/mol):

{"pair": "Cl (hydrogen chloride) with O=S=O (sulfur dioxide)", "interaction_energy_kcal_per_mol": -2.8, "closest_contact": "H···O 2.12 Å"}
{"pair": "CSC (dimethyl sulfide) with O=C=O (carbon dioxide)", "interaction_energy_kcal_per_mol": -3.0, "closest_contact": "H···O 2.71 Å"}
{"pair": "C[C@@H](CN)CO with C1CO1 (ethylene oxide)", "interaction_energy_kcal_per_mol": -3.1, "closest_contact": "H···O 1.87 Å"}
{"pair": "CC[C@@H]([SiH3])Cl with CC(C)=O (acetone)", "interaction_energy_kcal_per_mol": -4.4, "closest_contact": "H···O 2.37 Å"}
{"pair": "C=C=CC(=C)C with ClC(Cl)Cl (chloroform)", "interaction_energy_kcal_per_mol": -4.7, "closest_contact": "C···H 2.57 Å"}
{"pair": "CC[SiH2]CF with N#Cc1ccccc1 (benzonitrile)", "interaction_energy_kcal_per_mol": -5.4, "closest_contact": "F···H 2.29 Å"}
{"pair": "CC(C)=O (acetone) with CC#N (acetonitrile)", "interaction_energy_kcal_per_mol": -6.3, "closest_contact": "O···H 2.37 Å"}
{"pair": "CC(=O)[C@@H]1CS1 with CC#N (acetonitrile)", "interaction_energy_kcal_per_mol": -6.7, "closest_contact": "O···H 2.71 Å"}